Calculated heats of reaction (gas phase, 298.15 K, ±3 kJ/mol)

| reaction | heat of reaction (kJ/mol) |
| --- | --- |
| CN(C)C1CC(Cl)CCC1=O + water (O) -> CN(C)C1CC(O)CCC1=O + hydrogen chloride (Cl) | 12.5 |
| CN(C)C1CC(Cl)CCC1=O + hydrogen cyanide (C#N) -> CN(C)C1CC(Cl)CCC1(O)C#N | -65.5 |
| CN(C)C1CC(Cl)CCC1=O + water (O) -> CN(C)C1CC(Cl)CCC1(O)O | -40.7 |
| CN(C)C1CC(Cl)CCC1=O -> CN(C)C1CC=CCC1=O + hydrogen chloride (Cl) | 68.4 |
| CN(C)C1CC(Cl)CCC1=O + hydroxylamine (NO) -> CN(C)C1CC(Cl)CCC1=NO + water (O) | -51.1 |
| CN(C)C1CC(Cl)CCC1=O + chlorine (ClCl) -> CN(C)C1(Cl)CC(Cl)CCC1=O + hydrogen chloride (Cl) | -137.7 |
| CN(C)C1CC(Cl)CCC1=O -> CN(C)C1C=CCCC1=O + hydrogen chloride (Cl) | 67.8 |
| CN(C)C1CC(Cl)CCC1=O + methanol (CO) -> COC1(O)CCC(Cl)CC1N(C)C | -54.4 |
| CN(C)C1CC(S)CCC1=O + hydrogen ([H][H]) -> CN(C)C1CC(S)CCC1O | -75.2 |
| CN(C)C1CC(S)CCC1=O + hydroxylamine (NO) -> CN(C)C1CC(S)CCC1=NO + water (O) | -50.4 |
| CN(C)C1CC(S)CCC1=O + methylamine (CN) -> CN=C1CCC(S)CC1N(C)C + water (O) | -3.7 |
| CN(C)C1CC(S)CCC1=O + hydrogen cyanide (C#N) -> CN(C)C1CC(S)CCC1(O)C#N | -63.3 |
| CN(C)C1CC(S)CCC1=O + chlorine (ClCl) -> CN(C)C1CC(S)C(Cl)CC1=O + hydrogen chloride (Cl) | -116.5 |
| CN(C)C1CC(S)CCC1=O + water (O) -> CN(C)C1CC(S)CCC1(O)O | -38.0 |
| CN(C)C1CC(S)CCC1=O + methanol (CO) -> COC1(O)CCC(S)CC1N(C)C | -43.6 |
| CN(C)C1CC(S)CCC1=O + chlorine (ClCl) -> CN(CCl)C1CC(S)CCC1=O + hydrogen chloride (Cl) | -124.6 |